Bond dissociation enthalpy by substituent, computed (isolated molecules, 298.15 K, ±0.02 eV)

substituent: molecule; product; bond dissociation enthalpy (eV)
dimethylamino: CN(C)c1cc(C(C)(C)C)ccn1; CN(C)c1[c]c(C(C)(C)C)ccn1 + [H]; 4.765
acetoxy: CC(=O)Oc1cc(C(C)(C)C)ccn1; CC(=O)Oc1[c]c(C(C)(C)C)ccn1 + [H]; 4.885
methoxycarbonyl: COC(=O)c1cc(C(C)(C)C)ccn1; COC(=O)c1[c]c(C(C)(C)C)ccn1 + [H]; 4.925
hydroxy: CC(C)(C)c1ccnc(O)c1; CC(C)(C)c1[c]c(O)ncc1 + [H]; 4.931
formyl: CC(C)(C)c1ccnc(C=O)c1; CC(C)(C)c1[c]c(C=O)ncc1 + [H]; 4.938